Bond lengths and angles, computed (isolated molecules, atoms numbered as in the SMILES, hydrogens last)

CNc1cc(F)c2nc(/C=C(\C=N/O)n3cnnn3)nnc2n1

bond,length (Å)
C1-N2,1.448
N2-C3,1.350
C3:C4,1.441
C4:C5,1.349
C5-F6,1.325
C5:C7,1.428
C7:N8,1.334
N8:C9,1.325
C9-C10,1.457
C10=C11,1.343
C11-C12,1.479
C12=N13,1.279
N13-O14,1.393
C11-N15,1.415
N15:C16,1.346
C16:N17,1.308
N17:N18,1.364
N18:N19,1.284
C9:N20,1.364
N20:N21,1.302
N21:C22,1.358
C22:N23,1.351
N23:C3,1.317
C22:C7,1.410
N19:N15,1.354

angle,value (degrees)
C1-N2-C3,121.7
N2-C3-C4,118.1
N2-C3-N23,117.9
C4-C3-N23,124.0
C3-C4-C5,118.0
C4-C5-F6,121.3
C4-C5-C7,120.2
F6-C5-C7,118.5
C5-C7-N8,121.7
C5-C7-C22,116.4
N8-C7-C22,122.0
C7-N8-C9,114.9
N8-C9-C10,121.1
N8-C9-N20,125.3

C#C[C@H](C=C)OC(=O)CCc1ccccc1

bond,length (Å)
C1#C2,1.204
C2-C3,1.463
C3-C4,1.505
C4=C5,1.329
C3-O6,1.435
O6-C7,1.349
C7=O8,1.203
C7-C9,1.506
C9-C10,1.531
C10-C11,1.506
C11:C12,1.396
C12:C13,1.390
C13:C14,1.392
C14:C15,1.390
C15:C16,1.391
C16:C11,1.394

angle,value (degrees)
C1-C2-C3,178.1
C2-C3-C4,111.4
C2-C3-O6,107.8
C4-C3-O6,111.0
C3-C4-C5,124.7
C3-O6-C7,115.7
O6-C7-O8,124.2
O6-C7-C9,111.2
O8-C7-C9,124.7
C7-C9-C10,110.7
C9-C10-C11,111.6
C10-C11-C12,120.4
C10-C11-C16,120.8
C12-C11-C16,118.7

O=S(=O)(Nc1cccnc1)c1ncnnc1CCO

bond,length (Å)
O1=S2,1.423
S2=O3,1.417
S2-N4,1.638
N4-C5,1.424
C5:C6,1.390
C6:C7,1.386
C7:C8,1.391
C8:N9,1.334
N9:C10,1.333
S2-C11,1.802
C11:N12,1.319
N12:C13,1.334
C13:N14,1.328
N14:N15,1.326
N15:C16,1.337
C16-C17,1.503
C17-C18,1.516
C18-O19,1.431
C10:C5,1.393
C16:C11,1.407

angle,value (degrees)
O1-S2-O3,122.0
O1-S2-N4,106.4
O1-S2-C11,108.4
O3-S2-N4,108.7
O3-S2-C11,107.5
N4-S2-C11,102.1
S2-N4-C5,119.5
N4-C5-C6,121.3
N4-C5-C10,119.7
C6-C5-C10,119.0
C5-C6-C7,117.7
C6-C7-C8,119.2
C7-C8-N9,123.4
C8-N9-C10,117.2

O[C@H](/C=C/C1CC1)c1ccc(C(F)(F)F)cc1

bond,length (Å)
O1-C2,1.423
C2-C3,1.498
C3=C4,1.335
C4-C5,1.469
C5-C6,1.510
C6-C7,1.496
C2-C8,1.511
C8:C9,1.389
C9:C10,1.393
C10:C11,1.386
C11-C12,1.498
C12-F13,1.336
C12-F14,1.342
C12-F15,1.341
C11:C16,1.394
C16:C17,1.384
C7-C5,1.510
C17:C8,1.397

angle,value (degrees)
O1-C2-C3,111.0
O1-C2-C8,108.1
C3-C2-C8,111.4
C2-C3-C4,123.2
C3-C4-C5,124.9
C4-C5-C6,118.8
C4-C5-C7,119.0
C6-C5-C7,59.4
C5-C6-C7,60.3
C6-C7-C5,60.3
C2-C8-C9,121.9
C2-C8-C17,118.7
C9-C8-C17,119.4
C8-C9-C10,120.2

C=CC/C=C\C(=O)OCS

bond,length (Å)
C1=C2,1.332
C2-C3,1.503
C3-C4,1.501
C4=C5,1.339
C5-C6,1.473
C6=O7,1.209
C6-O8,1.351
O8-C9,1.427
C9-S10,1.799

angle,value (degrees)
C1-C2-C3,124.1
C2-C3-C4,110.2
C3-C4-C5,127.6
C4-C5-C6,124.2
C5-C6-O7,126.9
C5-C6-O8,110.3
O7-C6-O8,122.8
C6-O8-C9,114.8
O8-C9-S10,114.1

CC(=O)NN[C@H](B(O)O)C(=O)O

bond,length (Å)
C1-C2,1.505
C2=O3,1.221
C2-N4,1.359
N4-N5,1.401
N5-C6,1.473
C6-B7,1.599
B7-O8,1.350
B7-O9,1.363
C6-C10,1.502
C10=O11,1.211
C10-O12,1.337

angle,value (degrees)
C1-C2-O3,123.1
C1-C2-N4,115.3
O3-C2-N4,121.6
C2-N4-N5,120.8
N4-N5-C6,110.6
N5-C6-B7,112.7
N5-C6-C10,111.8
B7-C6-C10,111.1
C6-B7-O8,122.2
C6-B7-O9,118.0
O8-B7-O9,119.8
C6-C10-O11,123.9
C6-C10-O12,113.9
O11-C10-O12,122.1